Bond strengths, calculated (isolated molecules, 298.15 K, ±2 kJ/mol):

C=CC1CCN([N+](=O)[O-])CC1:

bond: radicals formed, bond dissociation enthalpy (kJ/mol)
- N-N: C=CC1CC[N]CC1 + O=[N+][O-], 203
- C-H: C=C[C]1CCN([N+](=O)[O-])CC1 + [H] (hydrogen atom), 350
- C-H: C=CC1C[CH]N([N+](=O)[O-])CC1 + [H] (hydrogen atom), 389
- C-C: [CH]=C (vinyl radical) + O=[N+]([O-])N1CC[CH]CC1, 416
- C-H: C=CC1[CH]CN([N+](=O)[O-])CC1 + [H] (hydrogen atom), 421
- C-H: C=[C]C1CCN([N+](=O)[O-])CC1 + [H] (hydrogen atom), 452
- C-H: [CH]=CC1CCN([N+](=O)[O-])CC1 + [H] (hydrogen atom), 464

C=CC1CCN(c2ccccc2)CC1:

- C-H: C=C[C]1CCN(c2ccccc2)CC1 + [H] (hydrogen atom), 352
- C-H: C=CC1C[CH]N(c2ccccc2)CC1 + [H] (hydrogen atom), 380
- C-N: C=CC1CC[N]CC1 + [c]1ccccc1 (phenyl radical), 400
- C-C: [CH]=C (vinyl radical) + [CH]1CCN(c2ccccc2)CC1, 419
- C-H: C=CC1[CH]CN(c2ccccc2)CC1 + [H] (hydrogen atom), 422
- C-H: C=[C]C1CCN(c2ccccc2)CC1 + [H] (hydrogen atom), 452
- C-H: [CH]=CC1CCN(c2ccccc2)CC1 + [H] (hydrogen atom), 464
- C-H: C=CC1CCN(c2[c]cccc2)CC1 + [H] (hydrogen atom), 466
- C-H: C=CC1CCN(c2c[c]ccc2)CC1 + [H] (hydrogen atom), 470
- C-H: C=CC1CCN(c2cc[c]cc2)CC1 + [H] (hydrogen atom), 475

C=CC1CCNCC1:

- C-H: C=C[C]1CCNCC1 + [H] (hydrogen atom), 351
- C-H: C=CC1C[CH]NCC1 + [H] (hydrogen atom), 384
- N-H: C=CC1CC[N]CC1 + [H] (hydrogen atom), 399
- C-C: [CH]=C (vinyl radical) + [CH]1CCNCC1, 418
- C-H: C=CC1[CH]CNCC1 + [H] (hydrogen atom), 421
- C-H: C=[C]C1CCNCC1 + [H] (hydrogen atom), 451
- C-H: [CH]=CC1CCNCC1 + [H] (hydrogen atom), 464

C=CN1CCC(C(C)=O)CC1:

- C-C: C=CN1CC[CH]CC1 + C[C]=O (acetyl radical), 345
- C-C: C=CN1CCC([C]=O)CC1 + [CH3] (methyl radical), 352
- C-H: C=CN1CC[C](C(C)=O)CC1 + [H] (hydrogen atom), 373
- C-H: C=CN1[CH]CC(C(C)=O)CC1 + [H] (hydrogen atom), 380
- C-H: [CH2]C(=O)C1CCN(C=C)CC1 + [H] (hydrogen atom), 402
- C-N: [CH]=C (vinyl radical) + CC(=O)C1CC[N]CC1, 407
- C-H: C=CN1C[CH]C(C(C)=O)CC1 + [H] (hydrogen atom), 422
- C-H: C=[C]N1CCC(C(C)=O)CC1 + [H] (hydrogen atom), 448
- C-H: [CH]=CN1CCC(C(C)=O)CC1 + [H] (hydrogen atom), 475

C=CN1CCC(C(N)=O)CC1:

- C-C: C=CN1CC[CH]CC1 + N[C]=O, 362
- C-H: C=CN1CC[C](C(N)=O)CC1 + [H] (hydrogen atom), 389
- C-H: C=CN1[CH]CC(C(N)=O)CC1 + [H] (hydrogen atom), 392
- C-N: [CH]=C (vinyl radical) + NC(=O)C1CC[N]CC1, 407
- C-N: C=CN1CCC([C]=O)CC1 + [NH2] (amino radical), 412
- C-H: C=CN1C[CH]C(C(N)=O)CC1 + [H] (hydrogen atom), 424
- C-H: C=[C]N1CCC(C(N)=O)CC1 + [H] (hydrogen atom), 448
- N-H: C=CN1CCC(C([NH])=O)CC1 + [H] (hydrogen atom), 468
- C-H: [CH]=CN1CCC(C(N)=O)CC1 + [H] (hydrogen atom), 475

C=CN1CCC(C)CC1:

- C-C: C=CN1CC[CH]CC1 + [CH3] (methyl radical), 376
- C-H: C=CN1[CH]CC(C)CC1 + [H] (hydrogen atom), 384
- C-N: [CH]=C (vinyl radical) + CC1CC[N]CC1, 406
- C-H: C=CN1CC[C](C)CC1 + [H] (hydrogen atom), 409
- C-H: C=CN1C[CH]C(C)CC1 + [H] (hydrogen atom), 419
- C-H: [CH2]C1CCN(C=C)CC1 + [H] (hydrogen atom), 427
- C-H: C=[C]N1CCC(C)CC1 + [H] (hydrogen atom), 447
- C-H: [CH]=CN1CCC(C)CC1 + [H] (hydrogen atom), 474

C=CN1CCC(S(C)(=O)=O)CC1:

- C-S: C=CN1CCC([S](=O)=O)CC1 + [CH3] (methyl radical), 298
- C-S: C=CN1CC[CH]CC1 + C[S](=O)=O, 302
- C-H: C=CN1[CH]CC(S(C)(=O)=O)CC1 + [H] (hydrogen atom), 383
- C-N: [CH]=C (vinyl radical) + CS(=O)(=O)C1CC[N]CC1, 408
- C-H: C=CN1CC[C](S(C)(=O)=O)CC1 + [H] (hydrogen atom), 408
- C-H: C=CN1C[CH]C(S(C)(=O)=O)CC1 + [H] (hydrogen atom), 421
- C-H: [CH2]S(=O)(=O)C1CCN(C=C)CC1 + [H] (hydrogen atom), 437
- C-H: C=[C]N1CCC(S(C)(=O)=O)CC1 + [H] (hydrogen atom), 449
- C-H: [CH]=CN1CCC(S(C)(=O)=O)CC1 + [H] (hydrogen atom), 475

C=CN1CCC(S)CC1:

- C-S: C=CN1CC[CH]CC1 + [SH] (sulfanyl radical), 315
- S-H: C=CN1CCC([S])CC1 + [H] (hydrogen atom), 367
- C-H: C=CN1[CH]CC(S)CC1 + [H] (hydrogen atom), 384
- C-H: C=CN1CC[C](S)CC1 + [H] (hydrogen atom), 392
- C-N: [CH]=C (vinyl radical) + SC1CC[N]CC1, 407
- C-H: C=CN1C[CH]C(S)CC1 + [H] (hydrogen atom), 418
- C-H: C=[C]N1CCC(S)CC1 + [H] (hydrogen atom), 448
- C-H: [CH]=CN1CCC(S)CC1 + [H] (hydrogen atom), 471